Computed enthalpies of isomers (gas phase, 298.15 K):

**C6H11FO3 (±0.009 eV)**

isomer	relative enthalpy (eV)
CC(=O)C[C@@H](O)[C@H](O)CF	0.031
CC(=O)C[C@@H](O)[C@@H](O)CF	0.000

**C12H14O3S (±0.011 eV)**

isomer	relative enthalpy (eV)
C=CO[C@@H](/C=C\S(C)(=O)=O)c1ccccc1	0.066
C=CO[C@@H](/C=C/S(C)(=O)=O)c1ccccc1	0.000

**C12H20F3NO5S (±0.014 eV)**

isomer	relative enthalpy (eV)
CC(=O)N(CO)[C@@H]1CCC[C@@H](OC(F)(F)F)[C@H](S(C)(=O)=O)C1	0.184
CC(=O)N(CO)[C@@H]1CCC[C@H](OC(F)(F)F)[C@H](S(C)(=O)=O)C1	0.140
CC(=O)N(CO)[C@@H]1CCC[C@H](OC(F)(F)F)[C@@H](S(C)(=O)=O)C1	0.114
CC(=O)N(CO)[C@@H]1CCC[C@@H](OC(F)(F)F)[C@@H](S(C)(=O)=O)C1	0.000

**C14H18N2O (±0.012 eV)**

isomer	relative enthalpy (eV)
C=C[C@@H](N/C=C\c1ccc(C)cc1)NC(C)=O	0.006
C=C[C@@H](N/C=C/c1ccc(C)cc1)NC(C)=O	0.000

**C5H12O5S (±0.02 eV)**

isomer	relative enthalpy (eV)
COC[C@@H](O)[C@H](O)S(C)(=O)=O	0.872
COC[C@@H](O)COS(C)(=O)=O	0.832
CS(=O)(=O)C[C@@H](O)[C@H](O)CO	0.358
COCC[C@@H](C)OS(=O)(=O)O	0.199
CS(=O)(=O)C(O)(O)CCCO	0.084
CS(=O)(=O)CC(O)(O)CCO	0.000

**C12H11NO2 (±0.03 eV)**

isomer	relative enthalpy (eV)
CCc1ccc2cccc([N+](=O)[O-])c2c1	3.144
COC(=O)c1cccc2ccc(N)cc12	0.186
CC(=O)Oc1ccc2cccc(N)c2c1	0.150
COC(=O)c1ccc2cccc(N)c2c1	0.107
NC(=O)c1cccc2ccc(CO)cc12	0.105
NCc1ccc2cccc(C(=O)O)c2c1	0.000